**Calculated conformers of CCOC1(OCCO[C@]2(C(=O)OC)CC[C@H]3CC[C@H]32)CCCCC1 (isolated molecules, atoms numbered as in the SMILES, hydrogens last, from a machine-learned potential, ±0.004 eV)**

conformer: shape | relative energy (eV)
1: C1-C2-O3-C4 172°; C2-O3-C4-O5 -63°; O3-C4-O5-C6 -62°; C4-O5-C6-C7 154°; O5-C6-C7-O8 175°; O3 on C4 axial; O5 on C4 equatorial | 0.000
2: C1-C2-O3-C4 158°; C2-O3-C4-O5 -62°; O3-C4-O5-C6 -51°; C4-O5-C6-C7 -128°; O5-C6-C7-O8 -177°; O3 on C4 axial; O5 on C4 equatorial | 0.099
3: C1-C2-O3-C4 -169°; C2-O3-C4-O5 61°; O3-C4-O5-C6 67°; C4-O5-C6-C7 -82°; O5-C6-C7-O8 -60°; O3 on C4 axial; O5 on C4 equatorial | 0.099
4: C1-C2-O3-C4 -158°; C2-O3-C4-O5 60°; O3-C4-O5-C6 57°; C4-O5-C6-C7 -155°; O5-C6-C7-O8 178°; O3 on C4 axial; O5 on C4 equatorial | 0.151
5: C1-C2-O3-C4 -162°; C2-O3-C4-O5 65°; O3-C4-O5-C6 -176°; C4-O5-C6-C7 107°; O5-C6-C7-O8 178°; O3 on C4 axial; O5 on C4 equatorial | 0.231